Reaction enthalpies from bond strengths, calculated (isolated molecules, 298.15 K, bond dissociation enthalpies in kJ/mol, ±2 kJ/mol):

CSCC(=O)CP(C)C + C (methane) → CC(=O)CP(C)C + CSC (dimethyl sulfide): ΔH 15.2 kJ/mol
  broken: C-C in CSCC(=O)CP(C)C 320.3, C-H in C (methane) 438.0
  formed: C-C in CC(=O)CP(C)C 352.0, C-H in CSC (dimethyl sulfide) 391.1

COc1cscc1C + ClCl (chlorine) → Cl (hydrogen chloride) + Cc1cscc1OCCl: ΔH -125.7 kJ/mol
  broken: H-C in COc1cscc1C 410.3, Cl-Cl in ClCl (chlorine) 242.0
  formed: H-Cl in Cl (hydrogen chloride) 431.1, C-Cl in Cc1cscc1OCCl 346.9

CC(=S)OCF + C (methane) → COC(C)=S + CF (fluoromethane): ΔH 35.4 kJ/mol
  broken: O-C in CC(=S)OCF 282.8, C-H in C (methane) 438.0
  formed: O-C in COC(C)=S 262.7, C-H in CF (fluoromethane) 422.7

CCC(=O)SC + F (hydrogen fluoride) → CCF + CSC=O: ΔH 73.2 kJ/mol
  broken: C-C in CCC(=O)SC 345.6, F-H in F (hydrogen fluoride) 570.3
  formed: C-F in CCF 473.2, C-H in CSC=O 369.5